Computed bond strengths (isolated molecules, 298.15 K, some bonds left out, machine-learned potential, ±1.8 kJ/mol)

CCc1cccnn1

bond: radicals formed, bond dissociation enthalpy (kJ/mol)
C-H: CCc1c[c]cnn1 + hydrogen atom ([H]), 464.6
C-H: CCc1[c]ccnn1 + hydrogen atom ([H]), 462.9
C-H: CCc1cc[c]nn1 + hydrogen atom ([H]), 455.2
C-H: [CH2]Cc1cccnn1 + hydrogen atom ([H]), 425.8
C-C: ethyl radical ([CH2]C) + [c]1cccnn1, 420.7
C-H: C[CH]c1cccnn1 + hydrogen atom ([H]), 369.9
C-C: methyl radical ([CH3]) + [CH2]c1cccnn1, 333.6

SC#CCS

C-C: [C]#CS + [CH2]S, 452.0
C-S: sulfanyl radical ([SH]) + [C]#CCS, 451.2
S-H: [S]CC#CS + hydrogen atom ([H]), 366.8
C-H: SC#C[CH]S + hydrogen atom ([H]), 344.6
S-H: [S]C#CCS + hydrogen atom ([H]), 317.2
C-S: [CH2]C#CS + sulfanyl radical ([SH]), 249.7

CC(C#N)CN

C-C: C[CH]CN + [C]#N, 505.3
C-H: [CH2]C(C#N)CN + hydrogen atom ([H]), 430.4
N-H: CC(C#N)C[NH] + hydrogen atom ([H]), 419.9
C-H: CC(C#N)[CH]N + hydrogen atom ([H]), 388.1
C-H: C[C](C#N)CN + hydrogen atom ([H]), 379.0
C-N: [CH2]C(C)C#N + amino radical ([NH2]), 367.9
C-C: methyl radical ([CH3]) + N#C[CH]CN, 346.3
C-C: C[CH]C#N + [CH2]N, 313.8

Cc1ccc(C(C)C)o1

C-H: Cc1[c]cc(C(C)C)o1 + hydrogen atom ([H]), 500.2
C-H: Cc1c[c]c(C(C)C)o1 + hydrogen atom ([H]), 500.0
C-C: methyl radical ([CH3]) + CC(C)c1cc[c]o1, 471.0
C-C: Cc1cc[c]o1 + isopropyl radical (C[CH]C), 462.1
C-H: [CH2]C(C)c1ccc(C)o1 + hydrogen atom ([H]), 429.9
C-H: [CH2]c1ccc(C(C)C)o1 + hydrogen atom ([H]), 361.1
C-H: C[C](C)c1ccc(C)o1 + hydrogen atom ([H]), 345.6
C-C: C[CH]c1ccc(C)o1 + methyl radical ([CH3]), 308.2

CC(=O)C(O)O

C-H: [CH2]C(=O)C(O)O + hydrogen atom ([H]), 402.7
C-C: methyl radical ([CH3]) + O=[C]C(O)O, 370.5
C-C: acetyl radical (C[C]=O) + O[CH]O, 348.1
C-O: CC(=O)[CH]O + hydroxyl radical ([OH]), 343.4
C-H: CC(=O)[C](O)O + hydrogen atom ([H]), 326.3

NCCC(N)=S

C-N: NCC[C]=S + amino radical ([NH2]), 422.9
N-H: [NH]CCC(N)=S + hydrogen atom ([H]), 419.7
N-H: [NH]C(=S)CCN + hydrogen atom ([H]), 410.0
C-H: N[CH]CC(N)=S + hydrogen atom ([H]), 388.3
C-H: NC[CH]C(N)=S + hydrogen atom ([H]), 377.1
C-N: amino radical ([NH2]) + [CH2]CC(N)=S, 372.4
C-C: [CH2]CN + N[C]=S, 369.9
C-C: [CH2]N + [CH2]C(N)=S, 318.0

OC1=NCCO1

C-O: hydroxyl radical ([OH]) + [C]1=NCCO1, 505.7
C-H: OC1=NC[CH]O1 + hydrogen atom ([H]), 402.2
O-H: [O]C1=NCCO1 + hydrogen atom ([H]), 379.3
C-H: OC1=N[CH]CO1 + hydrogen atom ([H]), 377.0